## Bonds broken and formed, calculated (gas phase, 298.15 K, bond dissociation enthalpies in kJ/mol, ±3 kJ/mol)

CN(C)c1cccc(S(=O)(=O)NCC(C)(C)C)c1 + Cl -> CN(C)c1cccc(S(=O)(=O)NCC(C)(C)Cl)c1 + C: ΔH 0.2 kJ/mol
  broken: C-C in CN(C)c1cccc(S(=O)(=O)NCC(C)(C)C)c1 368.5, Cl-H in Cl 431.1
  formed: C-Cl in CN(C)c1cccc(S(=O)(=O)NCC(C)(C)Cl)c1 361.4, C-H in C 438.0